Calculated geometry and vibrations (isolated molecules, Å, at the energy minimum)

CS(=O)(=O)[C@H](Br)CCOC(F)(F)F, C5H8BrF3O3S

21
C5H8BrF3O3S
H -0.833 0.320 -3.343
F 3.021 0.660 2.946
H 0.370 0.219 -0.949
H -1.420 -0.393 1.457
F 3.872 0.907 0.981
H -0.722 1.188 1.087
H -2.607 0.450 -3.483
C -0.565 0.111 1.007
S -1.959 0.424 -1.280
C 0.688 -0.270 1.756
H -1.868 -1.123 -3.060
O 1.777 0.421 1.118
O -1.816 1.848 -1.192
Br -0.350 -2.146 -0.755
C 2.978 0.233 1.679
O -3.113 -0.219 -0.731
C -0.493 -0.236 -0.470
H 0.871 -1.343 1.712
H 0.616 0.048 2.794
F 3.339 -1.054 1.698
C -1.786 -0.046 -2.970

Harmonic vibrations (cm^-1): 19, 26, 43, 64, 108, 137, 174, 178, 206, 212, 269, 280, 346, 364, 437, 440, 449, 505, 539, 603, 624, 632, 694, 766, 797, 842, 917, 969, 975, 984, 1078, 1095, 1124, 1178, 1198, 1200, 1215, 1270, 1279, 1312, 1328, 1354, 1384, 1401, 1442, 1458, 1463, 1478, 1528, 3062, 3066, 3073, 3116, 3131, 3134, 3168, 3191
Zero-point energy: 378.8 kJ/mol
Entropy at 298.15 K (vibrations below 60 cm^-1 counted as 60): 505.8 J/(mol K)
Rotational constants (GHz): 0.871, 0.273, 0.237

CCCC(=O)CBr, C5H9BrO

16
C5H9BrO
H 0.749 -0.030 -1.896
H 1.615 1.360 0.009
H 2.503 -0.123 -1.785
C 0.223 -0.039 0.831
H 0.261 0.304 1.871
Br -2.587 -1.573 -0.456
C 1.520 0.279 0.104
C 1.575 -0.370 -1.272
C -2.339 0.059 0.570
C -0.983 0.637 0.223
O -0.908 1.615 -0.484
H 0.044 -1.115 0.871
H -2.415 -0.225 1.616
H -3.128 0.742 0.279
H 2.356 -0.067 0.711
H 1.513 -1.455 -1.192

Harmonic vibrations (cm^-1): 29, 65, 115, 164, 193, 280, 332, 418, 497, 588, 667, 741, 828, 880, 916, 921, 1059, 1068, 1103, 1140, 1211, 1234, 1262, 1306, 1379, 1408, 1421, 1459, 1470, 1492, 1508, 1515, 1774, 3020, 3040, 3055, 3074, 3096, 3102, 3118, 3126, 3191
Zero-point energy: 348.5 kJ/mol
Entropy at 298.15 K (vibrations below 60 cm^-1 counted as 60): 392.6 J/(mol K)
Rotational constants (GHz): 2.927, 0.901, 0.792

c1cc([C@H]2CO2)oc1C1CCC1, C10H12O2

24
C10H12O2
C -1.252 3.144 0.695
O 0.155 -4.168 -0.563
H -0.782 4.091 0.956
H -1.162 1.748 -0.986
C -0.514 2.458 -0.474
C 0.394 -1.774 -0.174
H -2.325 3.292 0.602
H 1.248 2.310 0.804
H -1.218 -4.140 -2.185
H -0.003 3.079 -1.207
C 0.361 1.721 0.573
H -1.468 1.179 1.628
H 2.942 0.179 0.445
H -1.456 -2.897 -0.012
C -0.757 2.004 1.610
O -0.210 -0.573 0.045
C -0.489 -2.901 -0.503
H 2.446 -2.466 -0.156
C 1.739 -1.664 -0.049
H 0.391 -3.286 -2.480
C 0.782 0.331 0.314
C -0.361 -3.619 -1.777
C 1.990 -0.289 0.268
H -0.452 2.244 2.626

Harmonic vibrations (cm^-1): 40, 54, 86, 109, 160, 167, 232, 349, 394, 408, 444, 577, 657, 671, 700, 722, 791, 807, 858, 863, 869, 892, 918, 939, 950, 973, 977, 1022, 1028, 1035, 1040, 1099, 1130, 1157, 1173, 1206, 1215, 1238, 1251, 1254, 1259, 1268, 1274, 1278, 1282, 1352, 1387, 1454, 1483, 1492, 1517, 1525, 1620, 1660, 3068, 3068, 3072, 3078, 3113, 3121, 3129, 3141, 3144, 3215, 3257, 3273
Zero-point energy: 526.2 kJ/mol
Entropy at 298.15 K (vibrations below 60 cm^-1 counted as 60): 431.8 J/(mol K)
Rotational constants (GHz): 2.459, 0.472, 0.433

CC(C)CC(=O)Nc1cccc(C(=O)O)c1, C12H15NO3

31
C12H15NO3
C -0.313 -0.284 -1.360
H -0.599 1.810 -1.841
O 3.186 1.393 3.727
H 2.820 -2.535 3.583
H 1.583 -3.770 1.823
C -2.765 1.726 -3.544
H -2.598 2.739 -3.171
H 4.088 0.060 5.309
H 0.558 1.137 -0.212
C 1.634 -2.691 1.792
O 3.655 -0.562 4.711
C 0.995 -2.019 0.756
H -2.821 0.083 -0.492
H -2.218 1.617 -4.480
H -4.175 0.748 -1.402
H 1.804 1.152 1.683
N 0.435 0.143 -0.295
C 2.327 -2.007 2.781
H -3.828 1.623 -3.760
C -2.320 0.696 -2.516
C 1.051 -0.623 0.708
H -2.929 1.826 -0.774
C -3.105 0.844 -1.219
H 0.457 -2.555 -0.007
H -2.490 -0.306 -2.914
H -0.275 0.740 -3.202
C -0.819 0.824 -2.259
C 1.746 0.071 1.696
C 3.097 0.190 3.741
C 2.379 -0.616 2.724
O -0.561 -1.453 -1.585

Harmonic vibrations (cm^-1): 12, 30, 48, 62, 74, 120, 154, 163, 224, 232, 255, 263, 263, 320, 374, 384, 404, 424, 429, 512, 526, 542, 575, 615, 638, 650, 698, 733, 772, 797, 830, 848, 886, 915, 919, 936, 948, 966, 984, 1007, 1011, 1018, 1111, 1117, 1126, 1153, 1185, 1199, 1204, 1222, 1264, 1274, 1319, 1337, 1352, 1377, 1391, 1396, 1409, 1424, 1454, 1475, 1494, 1502, 1512, 1517, 1526, 1573, 1639, 1661, 1755, 1795, 3024, 3026, 3028, 3059, 3082, 3097, 3105, 3113, 3116, 3183, 3197, 3227, 3255, 3637, 3779
Zero-point energy: 671.4 kJ/mol
Entropy at 298.15 K (vibrations below 60 cm^-1 counted as 60): 530.8 J/(mol K)
Rotational constants (GHz): 1.297, 0.204, 0.186

C#COCC[C@H]1COc2cc(CN)c(N)nc2C1, C13H17N3O2

35
C13H17N3O2
N 2.489 -0.814 -2.997
C 0.774 -0.288 0.073
H -0.719 -3.037 -3.486
N 1.702 -0.228 -0.896
C -0.519 -1.852 -1.198
H -1.539 1.349 0.365
C -0.969 -0.632 2.186
H 0.110 3.166 0.595
H -2.809 4.000 5.009
C 0.251 -2.532 -3.496
C 0.419 -1.783 -2.207
H 2.659 -1.674 -3.500
H -2.231 1.728 1.932
H -1.899 -0.585 2.749
O -1.325 -1.181 0.919
C 1.541 -0.949 -1.997
O -0.303 3.649 2.501
C -0.346 -1.101 -0.035
H 1.720 0.076 1.945
C -1.235 3.766 3.399
C 0.987 0.560 1.295
H -1.400 -2.472 -1.299
N 1.381 -3.442 -3.726
H 0.244 -1.817 -4.322
H 1.274 -3.913 -4.615
H -0.282 -1.318 2.691
C -1.295 1.705 1.369
H 1.395 -4.158 -3.011
H -1.533 3.784 0.843
H 3.322 -0.352 -2.671
C -0.767 3.115 1.233
H 1.428 1.508 0.992
H -0.120 1.107 3.058
C -2.079 3.876 4.251
C -0.327 0.739 2.052

Harmonic vibrations (cm^-1): 13, 27, 48, 66, 94, 134, 157, 177, 198, 221, 246, 284, 294, 312, 337, 349, 390, 410, 412, 445, 456, 472, 499, 529, 531, 556, 579, 598, 629, 640, 675, 724, 735, 771, 783, 790, 825, 859, 871, 922, 925, 941, 966, 999, 1012, 1030, 1048, 1075, 1124, 1129, 1134, 1143, 1165, 1178, 1218, 1225, 1244, 1258, 1274, 1301, 1307, 1314, 1324, 1350, 1372, 1388, 1409, 1414, 1420, 1423, 1478, 1479, 1491, 1495, 1510, 1514, 1518, 1627, 1640, 1654, 1672, 2221, 3009, 3018, 3038, 3042, 3061, 3064, 3069, 3089, 3102, 3114, 3147, 3182, 3479, 3499, 3515, 3588, 3650
Zero-point energy: 766.4 kJ/mol
Entropy at 298.15 K (vibrations below 60 cm^-1 counted as 60): 546.0 J/(mol K)
Rotational constants (GHz): 1.148, 0.190, 0.176

C[C@H]1CCC[C@H](F)C1, C7H13F

21
C7H13F
H 0.242 -0.001 -1.678
H 0.249 0.688 2.258
C -1.169 -1.589 -1.418
H 1.423 1.906 1.772
C 0.736 -1.041 0.118
H 0.219 -1.574 0.923
F 2.371 0.625 -0.258
C 0.759 1.128 1.396
H -1.724 -2.082 -0.617
H -1.714 0.118 0.643
C -1.138 0.592 -0.160
H -0.569 -2.345 -1.924
H 1.383 -1.762 -0.384
H -1.893 -1.197 -2.133
H 0.255 2.213 -0.385
H -0.883 2.443 0.930
C -0.298 -0.477 -0.854
C 1.589 0.040 0.748
H 2.291 -0.391 1.464
H -1.861 1.007 -0.864
C -0.267 1.699 0.424

Harmonic vibrations (cm^-1): 134, 148, 238, 258, 304, 354, 368, 435, 485, 502, 695, 780, 830, 863, 876, 889, 961, 987, 990, 1015, 1060, 1080, 1125, 1135, 1170, 1185, 1247, 1274, 1298, 1328, 1346, 1367, 1383, 1393, 1400, 1404, 1412, 1416, 1473, 1481, 1494, 1503, 1505, 1507, 3001, 3018, 3025, 3033, 3034, 3043, 3065, 3068, 3080, 3089, 3096, 3099, 3109
Zero-point energy: 501.6 kJ/mol
Entropy at 298.15 K (vibrations below 60 cm^-1 counted as 60): 358.2 J/(mol K)
Rotational constants (GHz): 2.956, 1.734, 1.327